Acidities of O=S(=O)(O)CC(F)F, computed (gas phase, 298.15 K, from a machine-learned potential, ±1.9 kJ/mol):

ion formed: atom, deprotonation enthalpy (kJ/mol)
O=S(=O)([O-])CC(F)F: O, 1296.7
O=S(=O)(O)[CH-]C(F)F: C, 1445.7